**Computed bond strengths of [N-]=[N+]=NC(=O)CC=O (gas phase, 298.15 K, ±1.9 kJ/mol)**

bond: radicals formed, bond dissociation enthalpy (kJ/mol)
C-N: [N]=[N+]=[N-] + O=[C]CC=O, 326.6
C-C: [N-]=[N+]=N[C]=O + [CH2]C=O, 336.4
C-C: [CH2]C(=O)N=[N+]=[N-] + formyl radical ([CH]=O), 319.0
C-H: [N-]=[N+]=NC(=O)[CH]C=O + hydrogen atom ([H]), 377.4
C-H: [N-]=[N+]=NC(=O)C[C]=O + hydrogen atom ([H]), 375.8